# Computed conformers (isolated molecules, atoms numbered as in the SMILES, hydrogens last, ±0.4 kJ/mol)

## O[C@H](CC(F)F)C(F)F

conformer: shape | energy above the lowest (kJ/mol)
1: H10-O1-C2-C3 -175°; O1-C2-C3-C4 63°; C2-C3-C4-F5 63°; O1-C2-C7-F8 -60° | 0.00
2: H10-O1-C2-C3 -176°; O1-C2-C3-C4 -51°; C2-C3-C4-F5 176°; O1-C2-C7-F8 -60° | 2.60
3: H10-O1-C2-C3 64°; O1-C2-C3-C4 63°; C2-C3-C4-F5 -177°; O1-C2-C7-F8 64° | 3.54
4: H10-O1-C2-C3 173°; O1-C2-C3-C4 166°; C2-C3-C4-F5 62°; O1-C2-C7-F8 -53° | 8.35
5: H10-O1-C2-C3 -160°; O1-C2-C3-C4 64°; C2-C3-C4-F5 62°; O1-C2-C7-F8 -175° | 8.57

## O[C@H](CC(F)F)C1CCC1

1: H11-O1-C2-C3 179°; O1-C2-C3-C4 60°; C2-C3-C4-F5 64°; O1-C2-C7-C8 -67° | 0.00
2: H11-O1-C2-C3 178°; O1-C2-C3-C4 62°; C2-C3-C4-F5 63°; O1-C2-C7-C8 -167° | 3.35
3: H11-O1-C2-C3 -52°; O1-C2-C3-C4 75°; C2-C3-C4-F5 -178°; O1-C2-C7-C8 -64° | 4.38
4: H11-O1-C2-C3 -57°; O1-C2-C3-C4 76°; C2-C3-C4-F5 62°; O1-C2-C7-C8 -164° | 6.82
5: H11-O1-C2-C3 -180°; O1-C2-C3-C4 61°; C2-C3-C4-F5 -179°; O1-C2-C7-C8 70° | 8.75